Conformers, computed (gas phase, atoms numbered as in the SMILES, hydrogens last, machine-learned potential, ±0.4 kJ/mol)

**CO[C@H]1CN(C=O)CCO1**

| conformer | shape | relative energy (kJ/mol) |
| --- | --- | --- |
| 1 | C1-O2-C3-C4 177°; C4-N5-C6-O7 168° | 0.00 |
| 2 | C1-O2-C3-C4 175°; C4-N5-C6-O7 -176° | 4.36 |
| 3 | C1-O2-C3-C4 67°; C4-N5-C6-O7 -8° | 11.03 |
| 4 | C1-O2-C3-C4 -72°; C4-N5-C6-O7 -178° | 17.20 |
| 5 | C1-O2-C3-C4 172°; C4-N5-C6-O7 0° | 20.01 |

**COCC(=O)C[C@H](O)c1ccc(C)cc1**

| conformer | shape | relative energy (kJ/mol) |
| --- | --- | --- |
| 1 | C1-O2-C3-C4 -176°; O2-C3-C4-O5 -170°; C3-C4-C6-C7 -176°; C4-C6-C7-O8 -62°; C6-C7-O8-H24 64°; hydrogen bond O8-H···O5 2.09 Å | 0.00 |
| 2 | C1-O2-C3-C4 -169°; O2-C3-C4-O5 -163°; C3-C4-C6-C7 103°; C4-C6-C7-O8 68°; C6-C7-O8-H24 -36°; hydrogen bond O8-H···O5 2.06 Å | 1.54 |
| 3 | C1-O2-C3-C4 71°; O2-C3-C4-O5 -150°; C3-C4-C6-C7 112°; C4-C6-C7-O8 67°; C6-C7-O8-H24 -38°; hydrogen bond O8-H···O5 2.01 Å | 4.11 |
| 4 | C1-O2-C3-C4 72°; O2-C3-C4-O5 -142°; C3-C4-C6-C7 -149°; C4-C6-C7-O8 -169°; C6-C7-O8-H24 -178° | 4.81 |
| 5 | C1-O2-C3-C4 -75°; O2-C3-C4-O5 1°; C3-C4-C6-C7 -114°; C4-C6-C7-O8 -179°; C6-C7-O8-H24 -178° | 5.25 |

**Cc1ccc([C@H](C=O)NC#N)c(NO)c1/C=N/O**

| conformer | shape | relative energy (kJ/mol) |
| --- | --- | --- |
| 1 | C4-C5-C6-C7 -140°; C5-C6-C7-O8 -127°; C5-C6-N9-C10 -73°; C5-C12-N13-O14 65°; C12-N13-O14-H28 -129°; hydrogen bond N9-H···O14 2.14 Å; hydrogen bond N13-H···N17 1.92 Å; hydrogen bond O14-H···O8 2.04 Å | 0.00 |
| 2 | C4-C5-C6-C7 49°; C5-C6-C7-O8 -132°; C5-C6-N9-C10 -58°; C5-C12-N13-O14 -46°; C12-N13-O14-H28 -54°; hydrogen bond N13-H···N17 1.89 Å | 7.15 |
| 3 | C4-C5-C6-C7 82°; C5-C6-C7-O8 -128°; C5-C6-N9-C10 -76°; C5-C12-N13-O14 64°; C12-N13-O14-H28 63°; hydrogen bond N13-H···N17 1.93 Å | 9.91 |
| 4 | C4-C5-C6-C7 -122°; C5-C6-C7-O8 -141°; C5-C6-N9-C10 -69°; C5-C12-N13-O14 -102°; C12-N13-O14-H28 -94°; hydrogen bond N13-H···N9 2.30 Å; hydrogen bond O14-H···N17 1.92 Å | 10.80 |
| 5 | C4-C5-C6-C7 -105°; C5-C6-C7-O8 -117°; C5-C6-N9-C10 -168°; C5-C12-N13-O14 -86°; C12-N13-O14-H28 120°; hydrogen bond N13-H···N17 1.98 Å; hydrogen bond O14-H···O8 2.11 Å | 10.91 |

**Cc1ccc([C@H](C=O)NC#N)c(NO)c1/C=N\O**

| conformer | shape | relative energy (kJ/mol) |
| --- | --- | --- |
| 1 | C4-C5-C6-C7 -144°; C5-C6-C7-O8 -127°; C5-C6-N9-C10 -70°; C5-C12-N13-O14 71°; C12-N13-O14-H28 -130°; hydrogen bond N9-H···O14 2.22 Å; hydrogen bond N13-H···O18 2.22 Å; hydrogen bond O14-H···O8 2.05 Å | 0.00 |
| 2 | C4-C5-C6-C7 103°; C5-C6-C7-O8 -131°; C5-C6-N9-C10 -81°; C5-C12-N13-O14 -71°; C12-N13-O14-H28 -51°; hydrogen bond N13-H···O18 2.19 Å | 10.30 |
| 3 | C4-C5-C6-C7 -104°; C5-C6-C7-O8 -126°; C5-C6-N9-C10 -168°; C5-C12-N13-O14 -70°; C12-N13-O14-H28 120°; hydrogen bond O14-H···O8 2.18 Å | 15.28 |

**N#Cc1nc(C(F)(F)F)sc1OCC(=O)O**

| conformer | shape | relative energy (kJ/mol) |
| --- | --- | --- |
| 1 | N4-C5-C6-F7 -56°; S10-C11-O12-C13 -177°; C11-O12-C13-C14 72°; O12-C13-C14-O15 -4°; C13-C14-O16-H19 177° | 0.00 |
| 2 | N4-C5-C6-F7 -2°; S10-C11-O12-C13 -13°; C11-O12-C13-C14 -71°; O12-C13-C14-O15 3°; C13-C14-O16-H19 180° | 7.02 |
| 3 | N4-C5-C6-F7 123°; S10-C11-O12-C13 -176°; C11-O12-C13-C14 -81°; O12-C13-C14-O15 -169°; C13-C14-O16-H19 177° | 8.21 |
| 4 | N4-C5-C6-F7 0°; S10-C11-O12-C13 180°; C11-O12-C13-C14 180°; O12-C13-C14-O15 0°; C13-C14-O16-H19 180° | 9.83 |
| 5 | N4-C5-C6-F7 -121°; S10-C11-O12-C13 -11°; C11-O12-C13-C14 -72°; O12-C13-C14-O15 172°; C13-C14-O16-H19 -179° | 10.02 |

**O=C(NCOC(=O)c1cccnn1)Nc1cccc2cnccc12**

| conformer | shape | relative energy (kJ/mol) |
| --- | --- | --- |
| 1 | O1-C2-N3-C4 -173°; C2-N3-C4-O5 -66°; N3-C4-O5-C6 -75°; C4-O5-C6-O7 -7°; O5-C6-C8-C9 174° | 0.00 |
| 2 | O1-C2-N3-C4 -179°; C2-N3-C4-O5 -59°; N3-C4-O5-C6 -69°; C4-O5-C6-O7 -18°; O5-C6-C8-C9 162° | 8.83 |
| 3 | O1-C2-N3-C4 -12°; C2-N3-C4-O5 -82°; N3-C4-O5-C6 -66°; C4-O5-C6-O7 2°; O5-C6-C8-C9 -177° | 10.42 |
| 4 | O1-C2-N3-C4 -151°; C2-N3-C4-O5 -122°; N3-C4-O5-C6 82°; C4-O5-C6-O7 2°; O5-C6-C8-C9 11°; hydrogen bond N14-H···O7 1.96 Å | 12.07 |
| 5 | O1-C2-N3-C4 -13°; C2-N3-C4-O5 -80°; N3-C4-O5-C6 172°; C4-O5-C6-O7 1°; O5-C6-C8-C9 174° | 18.60 |